# Tautomers (calculated, isolated molecules, 298.15 K, machine-learned potential, ±2 kJ/mol)

tautomer A	tautomer B	ΔH (A to B) (kJ/mol)	ΔG (A to B) (kJ/mol)	B at equilibrium (%)
O=Cc1cc[nH]c(=O)c1	O=Cc1ccnc(O)c1	0	0	50
O=c1cc(-c2ccc(Cl)cc2)cc[nH]1	Oc1cc(-c2ccc(Cl)cc2)ccn1	-4	-3	78
O=c1cc(-c2ccco2)cc[nH]1	Oc1cc(-c2ccco2)ccn1	-3	-2	70